Computed bond lengths and angles of C=C(CC)N(O)c1ccccc1 (gas phase, atoms numbered as in the SMILES, hydrogens last)

bond: length (Å)
C1=C2: 1.338
C2-C3: 1.501
C3-C4: 1.526
C2-N5: 1.420
N5-O6: 1.432
N5-C7: 1.427
C7:C8: 1.391
C8:C9: 1.392
C9:C10: 1.389
C10:C11: 1.392
C11:C12: 1.388
C12:C7: 1.393

angle: value (degrees)
C1-C2-C3: 122.8
C1-C2-N5: 122.7
C3-C2-N5: 114.4
C2-C3-C4: 112.9
C2-N5-O6: 108.6
C2-N5-C7: 117.5
O6-N5-C7: 110.4
N5-C7-C8: 122.3
N5-C7-C12: 117.5
C8-C7-C12: 120.2
C7-C8-C9: 119.5
C8-C9-C10: 120.5
C9-C10-C11: 119.6
C10-C11-C12: 120.2